Enthalpies of homolysis, calculated (gas phase, 298.15 K, some bonds left out, ±0.5 kcal/mol)

CCc1ccc(C(C)=O)cn1:

bond: radicals formed | enthalpy of homolysis (kcal/mol)
- C-C: [CH3] (methyl radical) + [CH2]c1ccc(C(C)=O)cn1 | 78.4
- C-C: CCc1ccc([C]=O)cn1 + [CH3] (methyl radical) | 85.4
- C-H: C[CH]c1ccc(C(C)=O)cn1 + [H] (hydrogen atom) | 87.2
- C-H: [CH2]C(=O)c1ccc(CC)nc1 + [H] (hydrogen atom) | 96.6
- C-C: CCc1cc[c]cn1 + C[C]=O (acetyl radical) | 98.6
- C-C: [CH2]C (ethyl radical) + CC(=O)c1cc[c]nc1 | 99.6
- C-H: [CH2]Cc1ccc(C(C)=O)cn1 + [H] (hydrogen atom) | 102.0
- C-H: CCc1ccc(C(C)=O)[c]n1 + [H] (hydrogen atom) | 105.7
- C-H: CCc1c[c]c(C(C)=O)cn1 + [H] (hydrogen atom) | 111.6
- C-H: CCc1[c]cc(C(C)=O)cn1 + [H] (hydrogen atom) | 112.8

[N-]=[N+]=NCC(=O)O:

- C-N: [N]=[N+]=[N-] + [CH2]C(=O)O | 65.6
- C-C: [CH2]N=[N+]=[N-] + O=[C]O | 81.6
- C-H: [N-]=[N+]=N[CH]C(=O)O + [H] (hydrogen atom) | 82.8
- C-O: [N-]=[N+]=NC[C]=O + [OH] (hydroxyl radical) | 108.7

O=C(O)C(=O)CCl:

- C-Cl: [CH2]C(=O)C(=O)O + [Cl] (chlorine atom) | 72.4
- C-C: O=[C]O + O=[C]CCl | 79.2
- C-C: O=[C]C(=O)O + [CH2]Cl | 81.8
- C-H: O=C(O)C(=O)[CH]Cl + [H] (hydrogen atom) | 87.2
- C-O: O=[C]C(=O)CCl + [OH] (hydroxyl radical) | 105.6

COC(CN)=NCN(C)C:

- C-O: [CH3] (methyl radical) + CN(C)CN=C([O])CN | 70.3
- C-N: [CH2]N=C(CN)OC + C[N]C | 72.1
- C-N: COC(=[N])CN + [CH2]N(C)C | 73.8
- C-N: [CH2]C(=NCN(C)C)OC + [NH2] (amino radical) | 78.6
- C-N: C[N]CN=C(CN)OC + [CH3] (methyl radical) | 79.3
- C-H: COC([CH]N)=NCN(C)C + [H] (hydrogen atom) | 80.9
- C-H: COC(CN)=N[CH]N(C)C + [H] (hydrogen atom) | 82.9
- C-C: CO[C]=NCN(C)C + [CH2]N | 86.1
- C-H: [CH2]N(C)CN=C(CN)OC + [H] (hydrogen atom) | 94.8
- C-O: C[O] (methoxy radical) + CN(C)CN=[C]CN | 95.1
- C-H: [CH2]OC(CN)=NCN(C)C + [H] (hydrogen atom) | 98.9
- N-H: COC(C[NH])=NCN(C)C + [H] (hydrogen atom) | 101.7

OCCC=Cc1cccc(CCl)c1:

- C-C: [CH2]O + [CH2]C=Cc1cccc(CCl)c1 | 68.6
- C-Cl: [CH2]c1cccc(C=CCCO)c1 + [Cl] (chlorine atom) | 71.5
- C-H: OC[CH]C=Cc1cccc(CCl)c1 + [H] (hydrogen atom) | 83.3
- C-H: OCCC=Cc1cccc([CH]Cl)c1 + [H] (hydrogen atom) | 86.3
- C-H: O[CH]CC=Cc1cccc(CCl)c1 + [H] (hydrogen atom) | 94.9
- C-O: [OH] (hydroxyl radical) + [CH2]CC=Cc1cccc(CCl)c1 | 95.4
- C-C: OCCC=Cc1c[c]ccc1 + [CH2]Cl | 100.6
- C-C: [CH2]CO + [CH]=Cc1cccc(CCl)c1 | 103.3
- C-H: OCCC=[C]c1cccc(CCl)c1 + [H] (hydrogen atom) | 104.3
- O-H: [O]CCC=Cc1cccc(CCl)c1 + [H] (hydrogen atom) | 106.0
- C-H: OCC[C]=Cc1cccc(CCl)c1 + [H] (hydrogen atom) | 107.9
- C-H: OCCC=Cc1[c]ccc(CCl)c1 + [H] (hydrogen atom) | 112.3
- C-H: OCCC=Cc1[c]c(CCl)ccc1 + [H] (hydrogen atom) | 112.4
- C-H: OCCC=Cc1c[c]cc(CCl)c1 + [H] (hydrogen atom) | 112.8
- C-H: OCCC=Cc1cc[c]c(CCl)c1 + [H] (hydrogen atom) | 113.5
- C-C: [CH]=CCCO + ClCc1c[c]ccc1 | 117.0

N#Cc1ccc(C2OC2C(N)=O)cc1:

- C-C: N#Cc1ccc(C2[CH]O2)cc1 + N[C]=O | 93.6
- C-H: N#Cc1ccc([C]2OC2C(N)=O)cc1 + [H] (hydrogen atom) | 96.5
- C-N: N#Cc1ccc(C2OC2[C]=O)cc1 + [NH2] (amino radical) | 102.9
- C-H: N#Cc1ccc(C2O[C]2C(N)=O)cc1 + [H] (hydrogen atom) | 103.3
- C-C: N#Cc1cc[c]cc1 + NC(=O)C1[CH]O1 | 110.8
- C-H: N#Cc1c[c]c(C2OC2C(N)=O)cc1 + [H] (hydrogen atom) | 113.8
- C-H: N#Cc1[c]cc(C2OC2C(N)=O)cc1 + [H] (hydrogen atom) | 114.8
- N-H: N#Cc1ccc(C2OC2C([NH])=O)cc1 + [H] (hydrogen atom) | 114.9
- C-C: [C]#N + NC(=O)C1OC1c1cc[c]cc1 | 133.5